# Conformers of Nc1c(/C=N\O/C=N/O)csc1C(=O)Oc1cc[nH]n1 (computed, isolated molecules, atoms numbered as in the SMILES, hydrogens last, from a machine-learned potential, ±0.4 kJ/mol)

conformer	shape	ΔE (kJ/mol)
1	H21-N1-C2-C3 33°; C2-C3-C4-N5 -171°; C4-N5-O6-C7 178°; N5-O6-C7-N8 -180°; C7-N8-O9-H25 -180°; hydrogen bond N1-H···O14 2.05 Å	0.0
2	H21-N1-C2-C3 -172°; C2-C3-C4-N5 173°; C4-N5-O6-C7 -179°; N5-O6-C7-N8 179°; C7-N8-O9-H25 179°; hydrogen bond N1-H···O14 2.05 Å	0.9
3	H21-N1-C2-C3 174°; C2-C3-C4-N5 -37°; C4-N5-O6-C7 177°; N5-O6-C7-N8 -163°; C7-N8-O9-H25 -179°; hydrogen bond N1-H···O14 2.04 Å	1.7
4	H21-N1-C2-C3 33°; C2-C3-C4-N5 -38°; C4-N5-O6-C7 178°; N5-O6-C7-N8 -164°; C7-N8-O9-H25 -180°; hydrogen bond N1-H···O14 2.04 Å	2.0